# Computed isomers of C12H22N2O (isolated molecules, 298.15 K, from a machine-learned potential, ±0.011 eV)

isomer,relative enthalpy (eV)
CC(=O)N[C@]12CCCCCN[C@@H]1CCC2,0.000
CC(=O)N[C@]12CCCCCN[C@H]1CCC2,0.210